Computed reaction thermochemistry (isolated molecules, 298.15 K, ±2 kJ/mol)

reaction: ΔH (kJ/mol) | ΔG (kJ/mol)
C=C=CCO + hydrogen bromide, Br = CC(Br)=CCO: -122 | -77
CCC(=O)CC + chlorine, ClCl = CCC(=O)C(C)Cl + hydrogen chloride, Cl: -118 | -115